Computed isomers (isolated molecules, 298.15 K)

C11H19NOS2 (±1 kJ/mol):

isomer,enthalpy above the lowest of these (kJ/mol)
CO/N=C(/C)[C@@]12CCCC[C@]1(S)CSC2,18.6
CO/N=C(/C)[C@@]12CCCC[C@@]1(S)CSC2,37.4
CO/N=C(\C)[C@@]12CCCC[C@@]1(S)CSC2,3.7
CO/N=C(\C)[C@@]12CCCC[C@]1(S)CSC2,0.0

C7H8O2 (±1.7 kJ/mol):

isomer,enthalpy above the lowest of these (kJ/mol)
CO/C=C/c1ccco1,0.0
CC#C/C=C/C(=O)CO,61.5
CC(=O)O[C@H]1[C@@H]2C=C[C@@H]21,105.1
COOc1ccccc1,137.3
C#CCOC(=O)CC=C,72.5

C10H11ClO2 (±2 kJ/mol):

isomer,enthalpy above the lowest of these (kJ/mol)
CC(=O)OCCc1cccc(Cl)c1,0.0
COC(=O)CCc1cccc(Cl)c1,10.1
COC(=O)c1cccc(CCCl)c1,4.4
CCc1ccc(OC(C)=O)cc1Cl,4.0
CCc1cc(Cl)cc(C(=O)OC)c1,1.9

C4H10ClNSi (±0.7 kJ/mol):

isomer,enthalpy above the lowest of these (kJ/mol)
CN(/C=C\Cl)C[SiH3],6.6
CN(/C=C/Cl)C[SiH3],0.0

C8H10N2O4S (±3 kJ/mol):

isomer,enthalpy above the lowest of these (kJ/mol)
COc1nccc(S(=O)(=O)CC(C)=O)n1,126.2
COc1ccc(/C(=N\O)S(C)(=O)=O)cn1,273.3
NC(=O)NS(=O)(=O)c1ccc(CO)cc1,0.0
CC(=O)NCS(=O)(=O)c1[nH]ccc1C=O,69.1

C5H8F2OS (±1.7 kJ/mol):

isomer,enthalpy above the lowest of these (kJ/mol)
O=C(CCF)SCCF,10.9
COCC(=S)CC(F)F,101.0
CSCC(=O)CC(F)F,0.0
CSCO/C=C/C(F)F,97.1